Conformers, calculated (isolated molecules, atoms numbered as in the SMILES, hydrogens last, machine-learned potential, ±0.004 eV)

CC(C)[C@H]1CC[C@H](C)C1

conformer	shape	relative energy (eV)
1	C1-C2-C4-C5 57°	0.000
2	C1-C2-C4-C5 -63°	0.031
3	C1-C2-C4-C5 176°	0.056
4	C1-C2-C4-C5 173°	0.067

C[C@H]1CC[C@@H](C2CC2)C1

conformer	shape	relative energy (eV)
1	C4-C5-C6-C7 -86°	0.000
2	C4-C5-C6-C7 -39°	0.031
3	C4-C5-C6-C7 39°	0.032
4	C4-C5-C6-C7 149°	0.038
5	C4-C5-C6-C7 -84°	0.042

C[C@H]1CC[C@H](N(C)C)C1

conformer	shape	relative energy (eV)
1	C4-C5-N6-C7 176°	0.000
2	C4-C5-N6-C7 164°	0.060
3	C4-C5-N6-C7 64°	0.062
4	C4-C5-N6-C7 68°	0.068

CC[C@H]1CC[C@H](C=O)C1

conformer	shape	relative energy (eV)
1	C1-C2-C3-C4 63°; C5-C6-C7-O8 -3°	0.000
2	C1-C2-C3-C4 179°; C5-C6-C7-O8 -122°	0.008
3	C1-C2-C3-C4 64°; C5-C6-C7-O8 -122°	0.008
4	C1-C2-C3-C4 63°; C5-C6-C7-O8 115°	0.020
5	C1-C2-C3-C4 -60°; C5-C6-C7-O8 -122°	0.065

CC[C@H]1CC[C@@H](C=O)C1

conformer	shape	relative energy (eV)
1	C1-C2-C3-C4 178°; C5-C6-C7-O8 114°	0.000
2	C1-C2-C3-C4 63°; C5-C6-C7-O8 111°	0.004
3	C1-C2-C3-C4 179°; C5-C6-C7-O8 -4°	0.013
4	C1-C2-C3-C4 64°; C5-C6-C7-O8 -4°	0.014
5	C1-C2-C3-C4 63°; C5-C6-C7-O8 -126°	0.017

CC[C@H]1CC[C@H](NC(C)=O)C1

conformer	shape	relative energy (eV)
1	C1-C2-C3-C4 179°; C5-C6-N7-C8 167°; C6-N7-C8-C9 179°	0.000
2	C1-C2-C3-C4 63°; C5-C6-N7-C8 168°; C6-N7-C8-C9 179°	0.002
3	C1-C2-C3-C4 64°; C5-C6-N7-C8 167°; C6-N7-C8-C9 179°	0.003
4	C1-C2-C3-C4 179°; C5-C6-N7-C8 -65°; C6-N7-C8-C9 -179°	0.009
5	C1-C2-C3-C4 64°; C5-C6-N7-C8 -64°; C6-N7-C8-C9 177°	0.015